## Calculated isomers (gas phase, 298.15 K)

### C10H16F2 (±0.01 eV)

isomer: relative enthalpy (eV)
- CC(C)(C)/C(=C/C(F)F)C1CC1: 0.000
- CC(C)(C)/C(=C\C(F)F)C1CC1: 0.112

### C5H8O5 (±0.02 eV)

- CCOC(=O)[C@@H](O)C(=O)O: 0.000
- COCOC(=O)[C@@H](O)C=O: 1.429

### C17H31N3 (±0.013 eV)

- C1CC[C@@H]2C[C@@H](C[C@H]3CC[C@H]4NCN[C@H]4N3)CC[C@H]2C1: 0.000
- C1CC[C@@H]2C[C@H](C[C@@H]3CC[C@@H]4NCN[C@@H]4N3)CC[C@@H]2C1: 0.219
- C1CC[C@@H]2C[C@@H](C[C@@H]3CC[C@@H]4NCN[C@H]4N3)CC[C@H]2C1: 0.319
- C1CC[C@@H]2C[C@@H](C[C@H]3CC[C@H]4NCN[C@@H]4N3)CC[C@@H]2C1: 0.415

### C3H5FO3 (±0.007 eV)

- O=C[C@@H](O)[C@@H](O)F: 0.000
- O=C[C@@H](O)[C@H](O)F: 0.024

### C16H21BrOS (±0.013 eV)

- CC(C)c1ccccc1SC[C@@H]1C[C@](C)(Br)[C@H]1C=O: 0.000
- CC(C)c1ccccc1SC[C@@H]1C[C@@](C)(Br)[C@H]1C=O: 0.047
- CC(C)c1ccccc1SC[C@@H]1C[C@@](C)(Br)[C@@H]1C=O: 0.083
- CC(C)c1ccccc1SC[C@@H]1C[C@](C)(Br)[C@@H]1C=O: 0.134

### C8H14O2 (±0.02 eV)

- CC(=O)/C=C(\O)C(C)(C)C: 0.000
- C/C(O)=C/C(=O)CC(C)C: 0.039
- C=CCCOC(=O)CCC: 0.551
- CC(=O)/C=C/[C@@H](O)C(C)C: 0.774

### C4H3F3N2S (±0.02 eV)

- FC(F)(F)Cc1ncns1: 0.000
- FC(F)(F)c1c[nH]c(S)n1: 0.126
- Nc1csc(C(F)(F)F)n1: 0.189
- Cc1nsnc1C(F)(F)F: 0.194
- FC(F)(F)c1cc(S)[nH]n1: 0.677
- FC(F)(F)c1cc(S)n[nH]1: 0.736
- FC(F)(F)c1[nH]ncc1S: 0.794
- Fc1cnc(S)n1C(F)F: 1.145

### C9H18O2Si (±0.02 eV)

- C=CC[C@@H](OC(C)=O)[Si](C)(C)C: 0.000
- C=CCCC(=O)[C@@H](O)[Si](C)(C)C: 0.385
- C=C(CO)CO/C=C/[Si](C)(C)C: 1.307
- C=C[C@@H](OC/C=C\O)[Si](C)(C)C: 1.417
- CC#CC[C@@](O)(OC)[Si](C)(C)C: 1.756